Proton affinities (calculated, gas phase, 298.15 K, machine-learned potential, ±0.5 kcal/mol)

COC=C=COC(F)(F)F:

| ion formed | atom | proton affinity (kcal/mol) |
| --- | --- | --- |
| C[OH+]C=C=COC(F)(F)F | O | 178.9 |

COC=C=Cc1ccccc1:

| ion formed | atom | proton affinity (kcal/mol) |
| --- | --- | --- |
| C[OH+]C=C=Cc1ccccc1 | O | 188.3 |

COCC=C=CC(F)(F)F:

| ion formed | atom | proton affinity (kcal/mol) |
| --- | --- | --- |
| C[OH+]CC=C=CC(F)(F)F | O | 191.8 |

COCC=C=CC1CO1:

| ion formed | atom | proton affinity (kcal/mol) |
| --- | --- | --- |
| C[OH+]CC=C=CC1CO1 | O | 209.6 |
| COCC=C=CC1C[OH+]1 | O | 209.3 |